## Deprotonation enthalpies, computed (isolated molecules, 298.15 K, ±2 kJ/mol)

### CC(=O)NCOC(=O)NCCc1ccccc1

{"ion_formed": "CC(=O)NCOC(=O)[N-]CCc1ccccc1", "atom": "N", "deprotonation_enthalpy_kj_per_mol": 1462}
{"ion_formed": "CC(=O)[N-]COC(=O)NCCc1ccccc1", "atom": "N", "deprotonation_enthalpy_kj_per_mol": 1464}
{"ion_formed": "[CH2-]C(=O)NCOC(=O)NCCc1ccccc1", "atom": "C", "deprotonation_enthalpy_kj_per_mol": 1527}

### CC(=O)NCOC(=O)NCCl

{"ion_formed": "CC(=O)[N-]COC(=O)NCCl", "atom": "N", "deprotonation_enthalpy_kj_per_mol": 1427}
{"ion_formed": "CC(=O)NCOC(=O)[N-]CCl", "atom": "N", "deprotonation_enthalpy_kj_per_mol": 1427}
{"ion_formed": "[CH2-]C(=O)NCOC(=O)NCCl", "atom": "C", "deprotonation_enthalpy_kj_per_mol": 1533}